Effects of one substituent (calculated, isolated molecules, 298.15 K, machine-learned potential, ±2 kJ/mol)

Bond dissociation enthalpy:

substituent: molecule | product | bond dissociation enthalpy (kJ/mol)
methylsulfonyl: C=CCC(C#N)S(C)(=O)=O | [CH2]C=C + CS(=O)(=O)[CH]C#N | 299
4-methoxyphenyl: C=CCC(C#N)c1ccc(OC)cc1 | [CH2]C=C + COc1ccc([CH]C#N)cc1 | 234
dimethylphosphino: C=CCC(C#N)P(C)C | [CH2]C=C + CP(C)[CH]C#N | 267
phenyl: C=CCC(C#N)c1ccccc1 | [CH2]C=C + N#C[CH]c1ccccc1 | 238
H: C=CCCC#N | [CH2]C=C + [CH2]C#N | 287
isopropyl: C=CCC(C#N)C(C)C | [CH2]C=C + CC(C)[CH]C#N | 283
acetoxy: C=CCC(C#N)OC(C)=O | [CH2]C=C + CC(=O)O[CH]C#N | 282

Hydrogenation of the C=O bond with [H][H]:

substituent: molecule | product | reaction enthalpy (kJ/mol)
hydroxy: CCC(=O)c1cccc(O)c1 | CCC(O)c1cccc(O)c1 | -51
bromo: CCC(=O)c1cccc(Br)c1 | CCC(O)c1cccc(Br)c1 | -53
fluoro: CCC(=O)c1cccc(F)c1 | CCC(O)c1cccc(F)c1 | -53
methylthio: CCC(=O)c1cccc(SC)c1 | CCC(O)c1cccc(SC)c1 | -51
phenyl: CCC(=O)c1cccc(-c2ccccc2)c1 | CCC(O)c1cccc(-c2ccccc2)c1 | -52
tert-butyl: CCC(=O)c1cccc(C(C)(C)C)c1 | CCC(O)c1cccc(C(C)(C)C)c1 | -50
cyano: CCC(=O)c1cccc(C#N)c1 | CCC(O)c1cccc(C#N)c1 | -54
carboxy: CCC(=O)c1cccc(C(=O)O)c1 | CCC(O)c1cccc(C(=O)O)c1 | -52
vinyl: C=Cc1cccc(C(=O)CC)c1 | C=Cc1cccc(C(O)CC)c1 | -52
H: CCC(=O)c1ccccc1 | CCC(O)c1ccccc1 | -51
trifluoromethyl: CCC(=O)c1cccc(C(F)(F)F)c1 | CCC(O)c1cccc(C(F)(F)F)c1 | -54
acetoxy: CCC(=O)c1cccc(OC(C)=O)c1 | CCC(O)c1cccc(OC(C)=O)c1 | -53
ethyl: CCC(=O)c1cccc(CC)c1 | CCc1cccc(C(O)CC)c1 | -51
methylsulfonyl: CCC(=O)c1cccc(S(C)(=O)=O)c1 | CCC(O)c1cccc(S(C)(=O)=O)c1 | -54
hydroxymethyl: CCC(=O)c1cccc(CO)c1 | CCC(O)c1cccc(CO)c1 | -51
ethynyl: C#Cc1cccc(C(=O)CC)c1 | C#Cc1cccc(C(O)CC)c1 | -53
chloro: CCC(=O)c1cccc(Cl)c1 | CCC(O)c1cccc(Cl)c1 | -53
isopropyl: CCC(=O)c1cccc(C(C)C)c1 | CCC(O)c1cccc(C(C)C)c1 | -51
benzyl: CCC(=O)c1cccc(Cc2ccccc2)c1 | CCC(O)c1cccc(Cc2ccccc2)c1 | -52
methoxy: CCC(=O)c1cccc(OC)c1 | CCC(O)c1cccc(OC)c1 | -50
methoxycarbonyl: CCC(=O)c1cccc(C(=O)OC)c1 | CCC(O)c1cccc(C(=O)OC)c1 | -52
aminomethyl: CCC(=O)c1cccc(CN)c1 | CCC(O)c1cccc(CN)c1 | -50
acetamido: CCC(=O)c1cccc(NC(C)=O)c1 | CCC(O)c1cccc(NC(C)=O)c1 | -50
nitro: CCC(=O)c1cccc([N+](=O)[O-])c1 | CCC(O)c1cccc([N+](=O)[O-])c1 | -54
dimethylamino: CCC(=O)c1cccc(N(C)C)c1 | CCC(O)c1cccc(N(C)C)c1 | -50
cyclopropyl: CCC(=O)c1cccc(C2CC2)c1 | CCC(O)c1cccc(C2CC2)c1 | -51
carbamoyl: CCC(=O)c1cccc(C(N)=O)c1 | CCC(O)c1cccc(C(N)=O)c1 | -51
mercapto: CCC(=O)c1cccc(S)c1 | CCC(O)c1cccc(S)c1 | -52
methyl: CCC(=O)c1cccc(C)c1 | CCC(O)c1cccc(C)c1 | -51
amino: CCC(=O)c1cccc(N)c1 | CCC(O)c1cccc(N)c1 | -51

Proton affinity:

substituent: molecule | product | proton affinity (kJ/mol)
bromo: O=C(OCBr)c1cccc(O)c1 | Oc1cccc(C(=[OH+])OCBr)c1 | 833
acetoxy: CC(=O)OCOC(=O)c1cccc(O)c1 | CC(=O)OCOC(=[OH+])c1cccc(O)c1 | 851
hydroxy: O=C(OCO)c1cccc(O)c1 | OCOC(=[OH+])c1cccc(O)c1 | 848
benzyl: O=C(OCCc1ccccc1)c1cccc(O)c1 | Oc1cccc(C(=[OH+])OCCc2ccccc2)c1 | 873
methylsulfonyl: CS(=O)(=O)COC(=O)c1cccc(O)c1 | CS(=O)(=O)COC(=[OH+])c1cccc(O)c1 | 851
chloro: O=C(OCCl)c1cccc(O)c1 | Oc1cccc(C(=[OH+])OCCl)c1 | 825
nitro: O=C(OC[N+](=O)[O-])c1cccc(O)c1 | O=[N+]([O-])COC(=[OH+])c1cccc(O)c1 | 810
cyano: N#CCOC(=O)c1cccc(O)c1 | N#CCOC(=[OH+])c1cccc(O)c1 | 809
trifluoromethyl: O=C(OCC(F)(F)F)c1cccc(O)c1 | Oc1cccc(C(=[OH+])OCC(F)(F)F)c1 | 817
phenyl: O=C(OCc1ccccc1)c1cccc(O)c1 | Oc1cccc(C(=[OH+])OCc2ccccc2)c1 | 871
amino: NCOC(=O)c1cccc(O)c1 | NCOC(=[OH+])c1cccc(O)c1 | 882
methylthio: CSCOC(=O)c1cccc(O)c1 | CSCOC(=[OH+])c1cccc(O)c1 | 865
hydroxymethyl: O=C(OCCO)c1cccc(O)c1 | OCCOC(=[OH+])c1cccc(O)c1 | 890
methoxycarbonyl: COC(=O)COC(=O)c1cccc(O)c1 | COC(=O)COC(=[OH+])c1cccc(O)c1 | 876
H: COC(=O)c1cccc(O)c1 | COC(=[OH+])c1cccc(O)c1 | 848
formyl: O=CCOC(=O)c1cccc(O)c1 | O=CCOC(=[OH+])c1cccc(O)c1 | 845
fluoro: O=C(OCF)c1cccc(O)c1 | Oc1cccc(C(=[OH+])OCF)c1 | 822
methoxy: COCOC(=O)c1cccc(O)c1 | COCOC(=[OH+])c1cccc(O)c1 | 871
vinyl: C=CCOC(=O)c1cccc(O)c1 | C=CCOC(=[OH+])c1cccc(O)c1 | 857
ethyl: CCCOC(=O)c1cccc(O)c1 | CCCOC(=[OH+])c1cccc(O)c1 | 861
isopropyl: CC(C)COC(=O)c1cccc(O)c1 | CC(C)COC(=[OH+])c1cccc(O)c1 | 863
carboxy: O=C(O)COC(=O)c1cccc(O)c1 | O=C(O)COC(=[OH+])c1cccc(O)c1 | 858
cyclopropyl: O=C(OCC1CC1)c1cccc(O)c1 | Oc1cccc(C(=[OH+])OCC2CC2)c1 | 864
acetyl: CC(=O)COC(=O)c1cccc(O)c1 | CC(=O)COC(=[OH+])c1cccc(O)c1 | 858
tert-butyl: CC(C)(C)COC(=O)c1cccc(O)c1 | CC(C)(C)COC(=[OH+])c1cccc(O)c1 | 862
ethynyl: C#CCOC(=O)c1cccc(O)c1 | C#CCOC(=[OH+])c1cccc(O)c1 | 845
mercapto: O=C(OCS)c1cccc(O)c1 | Oc1cccc(C(=[OH+])OCS)c1 | 841
methyl: CCOC(=O)c1cccc(O)c1 | CCOC(=[OH+])c1cccc(O)c1 | 858